Bond dissociation enthalpies of CSc1cnc(S)cn1 (computed, gas phase, 298.15 K, from a machine-learned potential, ±0.5 kcal/mol)

{"bond": "C-S", "radicals_formed": "[CH3] + [S]c1cnc(S)cn1", "bond_dissociation_enthalpy_kcal_per_mol": 71.3}
{"bond": "S-H", "radicals_formed": "CSc1cnc([S])cn1 + [H]", "bond_dissociation_enthalpy_kcal_per_mol": 82.4}
{"bond": "C-S", "radicals_formed": "C[S] + Sc1cn[c]cn1", "bond_dissociation_enthalpy_kcal_per_mol": 84.9}
{"bond": "C-S", "radicals_formed": "CSc1cn[c]cn1 + [SH]", "bond_dissociation_enthalpy_kcal_per_mol": 85.2}
{"bond": "C-H", "radicals_formed": "[CH2]Sc1cnc(S)cn1 + [H]", "bond_dissociation_enthalpy_kcal_per_mol": 94.7}
{"bond": "C-H", "radicals_formed": "CSc1[c]nc(S)cn1 + [H]", "bond_dissociation_enthalpy_kcal_per_mol": 107.6}
{"bond": "C-H", "radicals_formed": "CSc1cnc(S)[c]n1 + [H]", "bond_dissociation_enthalpy_kcal_per_mol": 107.7}